# Vibrations, calculated (gas phase, harmonic)

## O=C(O)Cc1cccnc1B(O)O, C7H8BNO4

Frequencies (harmonic, cm-1): 42, 48, 79, 102, 125, 192, 260, 303, 312, 372, 416, 461, 491, 520, 546, 566, 603, 652, 661, 667, 719, 733, 796, 808, 879, 899, 952, 970, 1002, 1024, 1066, 1086, 1122, 1160, 1165, 1209, 1220, 1269, 1282, 1326, 1393, 1412, 1446, 1469, 1491, 1492, 1617, 1635, 1823, 3066, 3124, 3175, 3179, 3209, 3729, 3775, 3854
Zero-point energy: 4.277 eV
Entropy at 298.15 K (vibrations below 60 cm^-1 counted as 60): 449.2 J/(mol K)
Rotational constants (GHz): 1.088, 0.714, 0.482

## O=C(O)Cc1cccnc1C1CCC1, C11H13NO2

Frequencies (harmonic, cm-1): 10, 46, 68, 81, 112, 121, 216, 233, 277, 335, 407, 435, 469, 502, 557, 571, 607, 625, 646, 726, 762, 774, 804, 810, 864, 900, 901, 932, 941, 952, 959, 966, 995, 1030, 1046, 1076, 1104, 1139, 1159, 1188, 1208, 1232, 1244, 1255, 1260, 1263, 1276, 1282, 1284, 1306, 1332, 1380, 1402, 1480, 1481, 1484, 1490, 1492, 1517, 1618, 1636, 1815, 3064, 3067, 3072, 3074, 3097, 3119, 3131, 3139, 3144, 3170, 3179, 3210, 3771
Zero-point energy: 6.095 eV
Entropy at 298.15 K (vibrations below 60 cm^-1 counted as 60): 467.9 J/(mol K)
Rotational constants (GHz): 0.772, 0.717, 0.420

## O=C(O)Cc1cccnc1CC(=O)O, C9H9NO4

Frequencies (harmonic, cm-1): 35, 41, 64, 69, 101, 139, 223, 281, 304, 338, 394, 411, 452, 510, 524, 555, 602, 620, 656, 674, 704, 743, 804, 845, 871, 884, 895, 914, 951, 960, 976, 1002, 1093, 1121, 1162, 1182, 1197, 1221, 1254, 1276, 1283, 1306, 1330, 1351, 1414, 1453, 1472, 1475, 1496, 1506, 1631, 1644, 1821, 1829, 3052, 3062, 3107, 3155, 3181, 3190, 3220, 3365, 3770
Zero-point energy: 4.783 eV
Entropy at 298.15 K (vibrations below 60 cm^-1 counted as 60): 468.0 J/(mol K)
Rotational constants (GHz): 0.819, 0.579, 0.375

## O=C(O)Cc1cccnc1CCl, C8H8ClNO2

Frequencies (harmonic, cm-1): 33, 52, 83, 90, 122, 212, 277, 314, 357, 407, 457, 517, 523, 591, 608, 654, 682, 708, 776, 807, 824, 887, 904, 931, 953, 970, 1000, 1084, 1116, 1160, 1173, 1187, 1231, 1262, 1280, 1300, 1317, 1328, 1412, 1468, 1483, 1494, 1498, 1625, 1641, 1816, 3058, 3113, 3118, 3176, 3182, 3190, 3212, 3768
Zero-point energy: 4.118 eV
Entropy at 298.15 K (vibrations below 60 cm^-1 counted as 60): 439.7 J/(mol K)
Rotational constants (GHz): 0.929, 0.712, 0.475

## O=C(O)Cc1cccnc1Oc1ccccc1, C13H11NO3

Frequencies (harmonic, cm-1): 22, 29, 36, 66, 75, 101, 170, 214, 243, 299, 350, 392, 418, 423, 462, 486, 520, 554, 587, 595, 623, 643, 653, 675, 702, 756, 782, 798, 826, 844, 851, 892, 911, 928, 950, 969, 982, 990, 1001, 1020, 1044, 1086, 1093, 1126, 1162, 1171, 1181, 1197, 1219, 1243, 1282, 1295, 1319, 1329, 1338, 1349, 1413, 1457, 1473, 1489, 1496, 1530, 1633, 1641, 1650, 1655, 1820, 3062, 3112, 3181, 3184, 3185, 3192, 3202, 3208, 3214, 3218, 3773
Zero-point energy: 5.893 eV
Entropy at 298.15 K (vibrations below 60 cm^-1 counted as 60): 502.1 J/(mol K)
Rotational constants (GHz): 0.682, 0.372, 0.279

## O=C(O)Cc1cccnc1S, C7H7NO2S

Frequencies (harmonic, cm-1): 33, 46, 84, 147, 242, 261, 290, 330, 385, 442, 460, 516, 526, 596, 649, 666, 714, 765, 799, 860, 890, 913, 948, 966, 992, 1080, 1111, 1154, 1164, 1199, 1230, 1278, 1290, 1327, 1407, 1449, 1467, 1489, 1614, 1636, 1825, 2720, 3055, 3101, 3180, 3184, 3217, 3770
Zero-point energy: 3.563 eV
Entropy at 298.15 K (vibrations below 60 cm^-1 counted as 60): 420.2 J/(mol K)
Rotational constants (GHz): 1.531, 0.761, 0.574